Proton affinity by substituent (calculated, isolated molecules, 298.15 K, from a machine-learned potential, ±0.02 eV)

| substituent | molecule | product | proton affinity (eV) |
| --- | --- | --- | --- |
| nitro | CC(=O)NC1CCN([N+](=O)[O-])C1 | CC(=O)NC1CC[NH+]([N+](=O)[O-])C1 | 9.129 |
| trifluoromethyl | CC(=O)NC1CCN(C(F)(F)F)C1 | CC(=O)NC1CC[NH+](C(F)(F)F)C1 | 9.582 |
| acetoxy | CC(=O)NC1CCN(OC(C)=O)C1 | CC(=O)NC1CC[NH+](OC(C)=O)C1 | 10.114 |
| methoxy | CON1CCC(NC(C)=O)C1 | CO[NH+]1CCC(NC(C)=O)C1 | 10.120 |
| acetamido | CC(=O)NC1CCN(NC(C)=O)C1 | CC(=O)NC1CC[NH+](NC(C)=O)C1 | 10.157 |
| vinyl | C=CN1CCC(NC(C)=O)C1 | C=C[NH+]1CCC(NC(C)=O)C1 | 10.170 |
| amino | CC(=O)NC1CCN(N)C1 | CC(=O)NC1CC[NH+](N)C1 | 10.294 |
| hydroxymethyl | CC(=O)NC1CCN(CO)C1 | CC(=O)NC1CC[NH+](CO)C1 | 10.300 |
| dimethylamino | CC(=O)NC1CCN(N(C)C)C1 | CC(=O)NC1CC[NH+](N(C)C)C1 | 10.460 |
| aminomethyl | CC(=O)NC1CCN(CN)C1 | CC(=O)NC1CC[NH+](CN)C1 | 10.593 |
| benzyl | CC(=O)NC1CCN(Cc2ccccc2)C1 | CC(=O)NC1CC[NH+](Cc2ccccc2)C1 | 10.613 |
| tert-butyl | CC(=O)NC1CCN(C(C)(C)C)C1 | CC(=O)NC1CC[NH+](C(C)(C)C)C1 | 10.702 |